Conformers of COCN[C@]1(C(F)(F)F)C[C@H](C)[C@@H](P(C)C)C[C@@]1(Br)C(C)=O (calculated, isolated molecules, atoms numbered as in the SMILES, hydrogens last, from a machine-learned potential, ±0.1 kcal/mol)

| conformer | shape | energy above the lowest (kcal/mol) |
| --- | --- | --- |
| 1 | C1-O2-C3-N4 64°; O2-C3-N4-C5 90°; C3-N4-C5-C6 68°; N4-C5-C6-F7 142°; C11-C13-P14-C15 -93°; N4 on C5 equatorial; C6 on C5 axial; C12 on C11 equatorial; P14 on C13 equatorial; Br19 on C18 axial; C20 on C18 equatorial; hydrogen bond N4-H···O22 2.11 Å | 0.00 |
| 2 | C1-O2-C3-N4 176°; O2-C3-N4-C5 -60°; C3-N4-C5-C6 85°; N4-C5-C6-F7 19°; C11-C13-P14-C15 172°; N4 on C5 equatorial; C6 on C5 axial; C12 on C11 equatorial; P14 on C13 equatorial; Br19 on C18 axial; C20 on C18 equatorial; hydrogen bond N4-H···O22 2.17 Å | 0.87 |
| 3 | C1-O2-C3-N4 -64°; O2-C3-N4-C5 -95°; C3-N4-C5-C6 64°; N4-C5-C6-F7 49°; C11-C13-P14-C15 -95°; N4 on C5 equatorial; C6 on C5 axial; C12 on C11 equatorial; P14 on C13 equatorial; Br19 on C18 axial; C20 on C18 equatorial | 2.27 |
| 4 | C1-O2-C3-N4 -178°; O2-C3-N4-C5 93°; C3-N4-C5-C6 68°; N4-C5-C6-F7 -97°; C11-C13-P14-C15 67°; N4 on C5 equatorial; C6 on C5 axial; C12 on C11 equatorial; P14 on C13 equatorial; Br19 on C18 axial; C20 on C18 equatorial; hydrogen bond N4-H···O22 2.11 Å | 2.35 |
| 5 | C1-O2-C3-N4 159°; O2-C3-N4-C5 -53°; C3-N4-C5-C6 -60°; N4-C5-C6-F7 179°; C11-C13-P14-C15 72°; N4 on C5 equatorial; C6 on C5 axial; C12 on C11 equatorial; P14 on C13 equatorial; Br19 on C18 axial; C20 on C18 equatorial | 3.52 |